**Computed electron affinities of radicals (gas phase, 298.15 K, from a machine-learned potential, ±0.5 kcal/mol)**

radical: anion; electron affinity (kcal/mol)
- O=C([CH]O)Cc1ccccc1: O=C([CH-]O)Cc1ccccc1; 37.2
- O=C([CH]c1ccccc1)CO: O=C([CH-]c1ccccc1)CO; 55.2
- [O]CC(=O)Cc1ccccc1: O=C(C[O-])Cc1ccccc1; 58.9